Computed isomers (gas phase, 298.15 K)

C14H12O2 (±0.7 kcal/mol)

isomer: enthalpy above the lowest of these (kcal/mol)
COc1ccc(-c2ccc(C=O)cc2)cc1: 32.9
CC(=O)c1ccc(Oc2ccccc2)cc1: 28.1
C=Cc1cccc2ccc(OC(C)=O)cc12: 22.7
CC(=O)Oc1ccc(-c2ccccc2)cc1: 13.5
O=C(O)Cc1ccc(-c2ccccc2)cc1: 4.6
Cc1ccc(-c2ccc(C(=O)O)cc2)cc1: 0.0

C7H13NO2 (±0.2 kcal/mol)

NCCC(=O)/C=C/CCO: 0.2
NCCC(=O)/C=C\CCO: 0.0

C6H7F (±0.17 kcal/mol)

C#C[C@@H]1CC[C@@H]1F: 1.9
C#C[C@@H]1CC[C@H]1F: 0.0

C10H11ClO (±0.2 kcal/mol)

Cl[C@@H]1CO[C@H](c2ccccc2)C1: 0.7
Cl[C@@H]1CO[C@@H](c2ccccc2)C1: 0.0

C9H10ClN5O4 (±0.3 kcal/mol)

N[C@@H]1C[C@H](Cl)CN1C(=O)Oc1nccc([N+](=O)[O-])n1: 0.8
N[C@@H]1C[C@@H](Cl)CN1C(=O)Oc1nccc([N+](=O)[O-])n1: 0.0

C10H19NO (±0.2 kcal/mol)

CC(=O)N[C@@H]1CCC[C@H](C)CC1: 0.0
CC(=O)N[C@@H]1CCC[C@@H](C)CC1: 0.0